Isomers of C4H10OSSi, computed (isolated molecules, 298.15 K, machine-learned potential, ±0.3 kcal/mol)

isomer	enthalpy above the lowest of these (kcal/mol)
CC(=O)CSC[SiH3]	0.0
C=C[C@H]([SiH3])[S@](C)=O	29.2